# Geometry, calculated (isolated molecules, Å, at the energy minimum)

40
C15H17N5O2S
N 1.308 5.528 2.160
H -0.820 3.837 -1.279
N 1.266 -1.483 -0.733
H -0.474 -2.247 -2.286
C 1.978 0.487 0.464
C -0.728 2.812 -0.916
C 1.422 -4.985 -1.773
C -2.156 3.299 1.091
H -2.216 3.324 2.179
H -0.703 1.743 0.931
H -0.751 -3.919 -2.753
O -0.754 -3.904 0.333
H 0.216 2.404 -1.274
C 0.360 3.538 1.205
H -2.358 4.302 0.714
N 1.042 -3.583 -1.781
C 1.857 1.620 0.868
C -0.351 -3.279 -1.968
H 3.316 5.410 2.598
H -4.275 -2.908 -0.094
O -2.450 -3.125 -0.922
S 3.520 -1.798 0.350
H -2.947 2.649 0.721
C -0.804 2.783 0.612
H 0.937 -5.476 -2.614
H -3.356 -4.310 0.524
C 2.467 4.872 2.199
H -1.537 2.223 -1.346
N 2.935 -3.084 -0.481
C -1.177 -3.482 -0.710
C 0.272 4.848 1.666
H -0.672 5.376 1.645
H 2.498 -5.064 -1.886
H -2.921 -2.675 1.049
H 1.127 -5.477 -0.844
N 2.692 3.623 1.805
C 2.145 -0.840 0.002
C 1.636 2.966 1.306
C -3.303 -3.267 0.221
C 1.760 -2.736 -0.984
SMILES: COC(=O)CN(C)c1nsc(C#Cc2ncncc2C(C)C)n1

11
C4H5BrO
H -0.002 1.366 -1.045
O 1.414 -0.137 -0.884
Br -3.239 -0.493 0.381
H 1.716 1.835 -1.166
C -0.436 -0.839 0.433
C 1.002 1.203 -0.651
C -1.501 -0.651 1.151
H -1.525 -0.561 2.226
H 0.948 -2.075 -0.543
C 0.618 -1.070 -0.320
H 1.005 1.422 0.418
SMILES: COC=C=CBr

39
C12H17N4O5P
C -2.348 -1.935 2.718
H -1.531 -0.303 -2.327
C 2.377 0.533 -3.824
H 0.582 -2.125 2.141
H 0.965 2.588 0.805
H 2.748 0.927 0.266
N 1.510 1.370 -1.793
H -2.933 0.599 -2.893
C -1.962 0.692 -2.406
H 2.087 -0.188 1.473
H 2.516 1.567 2.979
C 2.187 1.566 -2.915
C -1.029 0.118 1.390
P -1.591 -1.621 1.076
N -0.554 -5.042 1.787
O 3.024 1.529 2.164
H 2.920 0.666 -4.747
N 1.214 -0.900 -2.478
O -0.224 0.218 2.551
C -0.209 0.830 0.282
C -2.156 1.339 -1.050
H -3.244 -1.322 2.813
H 2.591 2.556 -3.083
C 1.044 0.132 -1.651
H -1.934 0.715 1.547
C -0.274 -3.941 1.567
H -1.674 -1.715 3.543
C 2.223 0.865 1.213
H -2.708 0.670 -0.388
O 0.331 -0.200 -0.563
H -2.726 2.260 -1.149
C 0.868 1.551 1.118
H 0.599 -2.449 0.393
H -2.647 -2.981 2.762
N 1.905 -0.688 -3.588
H -1.326 1.312 -3.036
O 0.293 1.586 2.428
O -0.932 1.762 -0.429
C 0.015 -2.539 1.307
SMILES: CCO[C@@]1(Oc2nccnn2)[C@H](CO)OO[C@@H]1[P@](C)CC#N

39
C12H17N4O5P
H -2.510 -0.101 0.430
H 2.177 2.506 2.761
H 1.477 2.353 1.148
H -1.556 -2.962 0.044
H 1.681 0.284 -1.231
H -2.047 -1.932 -1.306
H -2.968 1.034 -3.430
O -3.520 -2.500 0.055
C -1.698 2.770 -3.205
C 0.372 -0.628 1.576
H 2.243 -0.528 3.729
C -1.779 -0.898 0.552
C 1.520 -0.795 -1.200
H 2.198 -1.215 -0.457
C -2.187 -2.125 -0.243
C -0.353 -0.381 0.238
H -4.110 -1.870 -0.362
C 1.847 1.794 2.006
C 1.748 -1.419 -2.553
N -1.754 0.892 -1.771
N -0.288 2.746 -1.409
C 2.967 0.960 1.602
P 0.427 0.832 2.751
O 0.158 -1.073 -0.839
H 0.672 -0.783 4.516
O -1.757 -1.167 1.952
H 2.780 -1.261 -2.862
N -0.756 3.368 -2.480
C -0.806 1.552 -1.109
H 1.366 -1.051 1.426
O -0.402 -1.664 2.162
H -2.044 3.306 -4.076
C -2.199 1.524 -2.848
N 3.801 0.220 1.287
H 1.557 -2.489 -2.516
H 1.089 -0.974 -3.297
O -0.283 1.035 0.010
H 1.597 0.680 4.863
C 1.337 -0.037 4.085
SMILES: CCO[C@]1(Oc2nccnn2)[C@@H]([P@@](C)CC#N)OO[C@@H]1CO

16
C4H4F6OS
F -2.545 -0.095 0.327
F -2.609 1.750 1.418
H 2.382 -1.381 0.143
F 1.263 -2.370 -1.966
H 0.624 -1.343 0.299
C 1.477 -0.875 -0.186
F 0.275 -0.467 -2.181
F 2.421 -0.591 -2.331
H -0.165 2.340 0.603
C 1.361 -1.067 -1.678
S 1.609 0.844 0.329
C -0.119 1.272 0.397
C -2.084 0.522 1.420
O -0.742 0.541 1.468
F -2.526 -0.125 2.480
H -0.619 1.046 -0.541
SMILES: FC(F)(F)CSCOC(F)(F)F

45
C14H21N5O3S2
C -5.755 1.244 -3.564
C -1.387 1.869 -1.461
H 1.228 -0.702 2.521
C 0.944 -2.577 0.722
H -1.911 0.348 -2.870
O 1.413 -2.695 2.022
H 3.798 1.739 0.188
C 2.829 1.569 0.682
S -4.448 -0.749 -3.316
C -1.306 1.179 -0.087
C 3.050 1.427 2.178
S 2.284 -2.253 -0.479
N 2.170 0.365 0.173
N -1.268 0.538 -2.111
H -3.037 -1.104 0.345
H 2.190 2.425 0.464
H 1.946 0.477 -0.809
N -5.443 0.180 -4.262
C 3.011 -0.810 0.338
H 2.080 1.384 2.676
C 1.976 -1.494 2.547
H 3.958 0.013 3.548
H -2.067 1.446 0.638
H 3.960 -1.909 1.896
O -3.929 0.289 -0.832
C -1.541 -0.147 -0.845
H -3.099 -1.549 -1.374
H 3.574 2.304 2.559
H 0.572 -3.562 0.436
N -5.264 1.426 -2.304
O -0.901 -1.297 1.602
H -2.346 2.357 -1.633
H 4.873 0.300 2.078
H -0.579 2.549 -1.725
H -0.320 1.205 0.369
H 3.988 -0.696 -0.155
C -0.254 -1.608 0.620
H 0.136 -1.282 -1.341
N -0.586 -1.222 -0.638
C -4.517 0.401 -2.013
C 3.861 0.167 2.471
H -6.404 1.990 -3.994
C -2.934 -0.730 -0.670
H 2.205 -1.723 3.586
C 3.251 -1.081 1.825
SMILES: O=C(N[C@@]1(COc2ncns2)CCN1)[C@@H]1OC[C@@H]2CCCN[C@@H]2S1